## Bond strengths, calculated (gas phase, 298.15 K, ±1.8 kJ/mol)

### CSc1cnco1

bond: radicals formed | bond dissociation enthalpy (kJ/mol)
C-S: [CH3] + [S]c1cnco1 | 254.4
C-S: C[S] + [c]1cnco1 | 392.7
C-H: [CH2]Sc1cnco1 + [H] | 397.6
C-H: CSc1[c]nco1 + [H] | 500.1
C-H: CSc1cn[c]o1 + [H] | 488.6

### COCC=C=CN

C-O: [CH3] + NC=C=CC[O] | 348.9
C-O: C[O] + [CH2]C=C=CN | 300.7
C-C: [CH2]OC + [CH]=C=CN | 296.7
C-N: [CH]=C=CCOC + [NH2] | 324.0
C-H: [CH2]OCC=C=CN + [H] | 402.4
C-H: CO[CH]C=C=CN + [H] | 347.0
C-H: COC[C]=C=CN + [H] | 353.5
C-H: COCC=C=[C]N + [H] | 374.5
N-H: COCC=C=C[NH] + [H] | 367.0

### SCN1CCOC1

C-S: [SH] + [CH2]N1CCOC1 | 291.2
C-N: [CH2]S + C1COC[N]1 | 299.5
S-H: [S]CN1CCOC1 + [H] | 368.1
C-H: S[CH]N1CCOC1 + [H] | 385.1
C-H: SCN1[CH]COC1 + [H] | 393.3
C-H: SCN1C[CH]OC1 + [H] | 396.6
C-H: SCN1[CH]OCC1 + [H] | 380.8